Computed positions (Å), a relaxed molecule. Atoms in the order of the SMILES, hydrogens last

## C=C(CO/C=C/C(C)=O)[C@@H]1CO1

Double bonds: C1=C2, C5=C6, C7=O9

Angles: C1–C2–C3 122°, C1–C2–C10 122°, C3–C2–C10 116°, C2–C3–O4 108°, C3–O4–C5 116°, O4–C5–C6 128°, C5–C6–C7 122°, C6–C7–C8 120°, C6–C7–O9 120°, C8–C7–O9 121°, C2–C10–C11 121°, C2–C10–O12 117°, C11–C10–O12 59°, C10–C11–O12 59°, C10–O12–C11 62°

C5=C6 E: O4 and C7 on opposite sides

atom x y z
C1 -1.407 -1.525 -2.651
C2 -1.043 -0.444 -1.963
C3 0.121 -0.451 -1.028
O4 -0.355 -0.061 0.264
C5 0.564 0.029 1.235
C6 1.881 -0.213 1.140
C7 2.791 -0.077 2.287
C8 2.238 0.334 3.632
O9 3.981 -0.296 2.145
C10 -1.754 0.853 -2.096
C11 -3.108 1.033 -1.568
O12 -2.876 0.883 -2.970
H13 -0.886 -2.464 -2.526
H14 -2.228 -1.477 -3.352
H15 0.571 -1.443 -0.973
H16 0.884 0.266 -1.347
H17 0.104 0.337 2.163
H18 2.352 -0.524 0.219
H19 3.059 0.380 4.341
H20 1.499 -0.387 3.979
H21 1.756 1.309 3.573
H22 -1.119 1.732 -2.154
H23 -3.587 0.186 -1.094
H24 -3.439 2.017 -1.262